**Geometry (calculated, gas phase, Å, at the energy minimum)**

**C=C(CO/C=C/O)[N+](=O)[O-], C5H7NO4**

Rotational constants (GHz): 3.463, 0.572, 0.492

17
C=C(CO/C=C/O)[N+](=O)[O-]
C 1.261 1.922 -1.122
C 0.151 1.201 -1.184
C -0.248 0.073 -0.288
O 0.780 -0.094 0.658
C 0.562 -1.085 1.576
C -0.508 -1.879 1.655
O -0.671 -2.856 2.601
N -0.836 1.500 -2.230
O -1.828 0.779 -2.251
O -0.625 2.421 -3.000
H 1.986 1.702 -0.355
H 1.434 2.715 -1.832
H -1.197 0.304 0.205
H -0.393 -0.841 -0.870
H 1.389 -1.165 2.267
H -1.349 -1.833 0.984
H 0.091 -2.864 3.185

**CCCNCC(C)(C)C, C8H19N**

Rotational constants (GHz): 3.789, 0.590, 0.584

28
CCCNCC(C)(C)C
C 0.388 4.271 0.503
C 0.233 2.990 -0.303
C 0.135 1.765 0.587
N 0.042 0.546 -0.201
C -0.155 -0.633 0.628
C -0.121 -1.943 -0.161
C 1.245 -2.126 -0.817
C -1.211 -1.946 -1.231
C -0.375 -3.087 0.817
H 1.289 4.236 1.115
H 0.458 5.142 -0.146
H -0.461 4.419 1.170
H -0.665 3.052 -0.925
H 1.077 2.861 -0.982
H 1.032 1.694 1.208
H -0.716 1.882 1.276
H -0.741 0.637 -0.839
H 0.653 -0.651 1.366
H -1.099 -0.586 1.195
H 1.276 -3.059 -1.381
H 2.032 -2.162 -0.062
H 1.463 -1.300 -1.491
H -1.245 -2.913 -1.735
H -2.193 -1.763 -0.791
H -1.025 -1.189 -1.993
H 0.382 -3.102 1.603
H -1.354 -2.989 1.290
H -0.344 -4.046 0.300

**CC(C)(C)[C@H]1O[C@H]1S(C)(=O)=O, C7H14O3S**

Rotational constants (GHz): 1.807, 0.668, 0.633

25
CC(C)(C)[C@H]1O[C@H]1S(C)(=O)=O
C -0.747 -1.398 -1.531
C -0.755 0.030 -0.987
C -1.523 0.105 0.328
C -1.439 0.960 -1.995
C 0.684 0.505 -0.897
O 1.059 1.487 0.086
C 1.740 0.240 0.090
S 1.674 -0.763 1.583
C 1.069 0.358 2.802
O 3.045 -1.054 1.879
O 0.740 -1.840 1.436
H -0.189 -1.455 -2.468
H -1.768 -1.722 -1.733
H -0.298 -2.083 -0.814
H -1.161 -0.619 1.052
H -2.571 -0.118 0.131
H -1.467 1.108 0.751
H -0.949 0.915 -2.969
H -2.479 0.664 -2.126
H -1.419 1.994 -1.648
H 1.094 0.738 -1.878
H 2.777 0.275 -0.230
H 1.082 -0.206 3.732
H 1.741 1.209 2.858
H 0.062 0.669 2.548

**CC(C)(C)[C@H]1O[C@@H]1S(C)(=O)=O, C7H14O3S**

Rotational constants (GHz): 1.983, 0.549, 0.530

25
CC(C)(C)[C@H]1O[C@@H]1S(C)(=O)=O
C 0.445 1.674 -1.360
C -0.717 0.714 -1.124
C -1.916 1.468 -0.553
C -1.100 0.037 -2.440
C -0.363 -0.381 -0.145
O 0.889 -1.068 -0.322
C 0.714 -0.275 0.839
S 0.563 -1.186 2.356
C 2.122 -2.002 2.462
O -0.451 -2.184 2.193
O 0.470 -0.212 3.404
H 1.344 1.134 -1.655
H 0.662 2.266 -0.471
H 0.187 2.366 -2.160
H -2.224 2.255 -1.241
H -1.671 1.928 0.405
H -2.765 0.800 -0.402
H -0.252 -0.511 -2.852
H -1.922 -0.664 -2.293
H -1.415 0.783 -3.169
H -1.172 -1.058 0.113
H 1.335 0.609 0.930
H 2.095 -2.586 3.379
H 2.231 -2.649 1.596
H 2.911 -1.257 2.509